Computed bond strengths of C#Cc1cccc(OCCN)c1 (gas phase, 298.15 K, machine-learned potential, ±0.5 kcal/mol)

| bond | radicals formed | bond dissociation enthalpy (kcal/mol) |
| --- | --- | --- |
| C-O | C#Cc1cccc([O])c1 + [CH2]CN | 69.5 |
| C-C | C#Cc1cccc(O[CH2])c1 + [CH2]N | 81.9 |
| C-N | C#Cc1cccc(OC[CH2])c1 + [NH2] | 87.2 |
| C-H | C#Cc1cccc(OC[CH]N)c1 + [H] | 92.1 |
| C-H | C#Cc1cccc(O[CH]CN)c1 + [H] | 96.9 |
| N-H | C#Cc1cccc(OCC[NH])c1 + [H] | 101.1 |
| C-O | C#Cc1c[c]ccc1 + NCC[O] | 102.3 |
| C-H | C#Cc1c[c]cc(OCCN)c1 + [H] | 112.9 |
| C-H | C#Cc1cc[c]c(OCCN)c1 + [H] | 113.1 |
| C-H | C#Cc1[c]c(OCCN)ccc1 + [H] | 114.0 |
| C-H | C#Cc1[c]ccc(OCCN)c1 + [H] | 114.9 |
| C-H | [C]#Cc1cccc(OCCN)c1 + [H] | 130.3 |
| C-C | [C]#C + NCCOc1c[c]ccc1 | 139.5 |